## Bonds broken and formed (computed, isolated molecules, 298.15 K, bond dissociation enthalpies in kJ/mol, ±3 kJ/mol)

CCc1nc2ccc(C(N)=O)cc2[nH]1 + hydrogen chloride (Cl) -> NCl + CCc1nc2ccc(C=O)cc2[nH]1: ΔH 203.2 kJ/mol
  broken: N-C in CCc1nc2ccc(C(N)=O)cc2[nH]1 408.5, Cl-H in hydrogen chloride (Cl) 431.1
  formed: N-Cl in NCl 256.4, C-H in CCc1nc2ccc(C=O)cc2[nH]1 380.0

CCc1nc2ccc(CO)cc2[nH]1 + chlorine (ClCl) -> hydrogen chloride (Cl) + CCc1nc2ccc(C(O)Cl)cc2[nH]1: ΔH -140.3 kJ/mol
  broken: H-C in CCc1nc2ccc(CO)cc2[nH]1 348.7, Cl-Cl in chlorine (ClCl) 242.0
  formed: H-Cl in hydrogen chloride (Cl) 431.1, C-Cl in CCc1nc2ccc(C(O)Cl)cc2[nH]1 299.9

CCc1nc2ccc(NC(C)=O)cc2[nH]1 + hydrogen peroxide (OO) -> CCc1nc2ccc(O)cc2[nH]1 + CC(=O)NO: ΔH -86.3 kJ/mol
  broken: C-N in CCc1nc2ccc(NC(C)=O)cc2[nH]1 460.8, O-O in hydrogen peroxide (OO) 209.5
  formed: C-O in CCc1nc2ccc(O)cc2[nH]1 462.5, N-O in CC(=O)NO 294.1